**Calculated electron affinities of radicals (gas phase, 298.15 K, ±1.9 kJ/mol)**

radical,anion,electron affinity (kJ/mol)
[NH]c1cccnc1O,[NH-]c1cccnc1O,197.5
Nc1cccnc1[O],Nc1cccnc1[O-],221.7